Calculated enthalpies of isomers (gas phase, 298.15 K)

**C7H15NO2SSi (±0.9 kJ/mol)**

isomer: enthalpy above the lowest of these (kJ/mol)
C[S@@](=O)C[C@](O)(C#N)[Si](C)(C)C: 0
C[S@@](=O)C[C@@](O)(C#N)[Si](C)(C)C: 1

**C8H4FNO3 (±2 kJ/mol)**

O=[N+]([O-])c1ccc2cc(F)oc2c1: 0
O=[N+]([O-])c1cc2ccc(F)cc2o1: 20

**C15H18 (±1 kJ/mol)**

C=C(/C=C/C1CCC1)Cc1ccccc1: 0
C=C(/C=C\C1CCC1)Cc1ccccc1: 13

**C12H20ClN4O5PS (±1.4 kJ/mol)**

C[C@@H](CS(C)(=O)=O)c1c(Cl)nnc([P@](C)C[N+](=O)[O-])c1[C@@](C)(N)O: 0
C[C@@H](CS(C)(=O)=O)c1c(Cl)nnc([P@@](C)C[N+](=O)[O-])c1[C@@](C)(N)O: 5
C[C@@H](CS(C)(=O)=O)c1c(Cl)nnc([P@@](C)C[N+](=O)[O-])c1[C@](C)(N)O: 8
C[C@@H](CS(C)(=O)=O)c1c(Cl)nnc([P@](C)C[N+](=O)[O-])c1[C@](C)(N)O: 10

**C8H13N (±0.8 kJ/mol)**

C#CC[C@@H]1CC[C@H]1CN: 0
C#CC[C@@H]1CC[C@@H]1CN: 8

**C10H16ClNO3S (±3 kJ/mol)**

O=C(CCO)N[C@@H]1C[C@@H]2CO[C@@H](Cl)S[C@@H]2C1: 0
COC(=O)[C@@]1(/C=N/O)CCC[C@H](Cl)SCC1: 178